Distorted molecules, calculated positions (Å), relaxed positions (Å), forces (eV/Å, ±0.009) and work on the way back, half of force times distance (eV). Atoms in the order of the SMILES, hydrogens last

## C=CCCSCc1ccco1

C1: at (-2.147, 1.831, 0.207); relaxed (-2.268, 1.776, 0.268); force (-7.280, -0.220, -11.859); work (0.085)
C2: at (-1.593, 1.607, 1.229); relaxed (-1.507, 1.565, 1.342); force (8.912, -2.574, 13.340); work (1.191)
C3: at (-0.661, 0.395, 1.441); relaxed (-0.614, 0.375, 1.510); force (0.414, 3.239, 4.938); work (0.148)
C4: at (0.865, 0.762, 1.548); relaxed (0.853, 0.796, 1.582); force (-3.060, 2.383, 0.671); work (0.070)
S5: at (1.921, -0.528, 1.669); relaxed (2.007, -0.591, 1.718); force (2.482, -3.720, 1.355); work (0.257)
C6: at (2.419, -0.996, -0.026); relaxed (2.370, -0.877, -0.043); force (-8.841, 15.049, -0.757); work (1.118)
C7: at (1.262, -1.017, -0.947); relaxed (1.178, -1.067, -0.893); force (-1.088, -4.185, 1.818); work (0.199)
C8: at (0.538, -0.373, -1.821); relaxed (0.593, -0.282, -1.835); force (2.263, 7.305, -4.097); work (0.423)
C9: at (-0.635, -1.083, -2.237); relaxed (-0.586, -0.973, -2.262); force (-0.673, 9.552, -6.371); work (0.589)
C10: at (-0.682, -2.035, -1.499); relaxed (-0.623, -2.123, -1.546); force (-0.732, -11.838, 6.617); work (0.344)
O11: at (0.453, -2.152, -0.702); relaxed (0.446, -2.199, -0.708); force (-0.489, -0.799, 0.352); work (0.019)
H12: at (-2.908, 2.542, 0.201); relaxed (-2.888, 2.657, 0.181); force (-0.877, 1.693, -0.583); work (0.094)
H13: at (-2.308, 1.045, -0.723); relaxed (-2.287, 1.064, -0.546); force (1.049, 1.927, 2.444); work (0.246)
H14: at (-1.466, 2.270, 2.295); relaxed (-1.504, 2.298, 2.143); force (-1.074, -1.208, -3.321); work (0.256)
H15: at (-0.818, -0.309, 0.770); relaxed (-0.764, -0.317, 0.681); force (-0.662, -3.274, -3.328); work (0.143)
H16: at (-0.943, -0.028, 2.472); relaxed (-0.862, -0.161, 2.429); force (0.389, 0.308, -1.443); work (0.026)
H17: at (1.135, 1.328, 0.689); relaxed (1.128, 1.386, 0.706); force (0.197, 0.980, -0.625); work (0.022)
H18: at (0.985, 1.386, 2.497); relaxed (1.027, 1.419, 2.461); force (0.081, -0.641, -1.352); work (0.015)
H19: at (3.081, -1.569, -0.069); relaxed (3.007, -1.762, -0.057); force (9.468, -9.595, -0.435); work (0.573)
H20: at (3.008, 0.095, -0.363); relaxed (2.944, -0.037, -0.430); force (-1.370, -2.833, 0.542); work (0.213)
H21: at (0.963, 0.732, -2.283); relaxed (0.956, 0.671, -2.176); force (-1.533, -3.329, 1.232); work (0.173)
H22: at (-1.408, -0.721, -2.943); relaxed (-1.303, -0.661, -3.001); force (0.912, -0.377, 0.562); work (0.020)
H23: at (-1.382, -2.975, -1.488); relaxed (-1.301, -2.955, -1.520); force (1.515, 2.157, 0.297); work (0.078)

Sum of the work: 6.304 eV. Energy above the relaxed shape: 6.248 eV

## C=C/C=C(/S)C(=O)COC

C1: at (-0.513, -2.778, -2.215); relaxed (-0.514, -2.776, -2.227); force (0.155, 0.331, -0.250); work (0.002)
C2: at (-0.051, -2.001, -1.219); relaxed (-0.035, -1.993, -1.251); force (0.083, 1.427, -2.242); work (0.042)
C3: at (0.436, -0.639, -1.541); relaxed (0.452, -0.656, -1.536); force (-0.042, -1.013, 0.724); work (0.010)
C4: at (0.921, 0.250, -0.649); relaxed (0.915, 0.250, -0.647); force (-0.265, 0.139, -0.340); work (0.000)
S5: at (1.594, 1.795, -1.257); relaxed (1.588, 1.772, -1.254); force (0.506, -1.065, -0.419); work (0.010)
C6: at (0.957, -0.038, 0.818); relaxed (0.995, -0.022, 0.822); force (0.760, 0.883, 0.261); work (0.022)
O7: at (1.263, -1.119, 1.271); relaxed (1.255, -1.120, 1.267); force (-0.272, -0.064, -0.019); work (0.001)
C8: at (0.761, 1.163, 1.783); relaxed (0.750, 1.143, 1.777); force (-1.624, -1.019, -0.499); work (0.021)
O9: at (-0.279, 2.057, 1.331); relaxed (-0.260, 2.023, 1.344); force (1.503, -0.452, 0.524); work (0.025)
C10: at (-1.524, 1.433, 1.425); relaxed (-1.542, 1.425, 1.404); force (-0.996, -0.349, -1.007); work (0.021)
H11: at (-0.532, -2.425, -3.264); relaxed (-0.540, -2.437, -3.255); force (0.039, -0.255, 0.791); work (0.005)
H12: at (-0.856, -3.777, -2.012); relaxed (-0.881, -3.770, -2.018); force (-0.114, -0.140, -0.061); work (0.001)
H13: at (-0.016, -2.297, -0.226); relaxed (0.003, -2.349, -0.232); force (0.009, -0.695, 1.484); work (0.014)
H14: at (0.417, -0.384, -2.582); relaxed (0.414, -0.350, -2.576); force (-0.026, 0.243, -0.362); work (0.003)
H15: at (0.869, 2.549, -0.487); relaxed (0.856, 2.580, -0.475); force (-0.646, 0.774, 0.670); work (0.020)
H16: at (0.530, 0.697, 2.759); relaxed (0.520, 0.713, 2.755); force (-0.031, 0.427, -0.273); work (0.004)
H17: at (1.684, 1.687, 1.842); relaxed (1.669, 1.723, 1.853); force (0.641, 0.645, 0.004); work (0.007)
H18: at (-1.584, 0.521, 0.766); relaxed (-1.605, 0.546, 0.758); force (0.051, 0.685, 0.565); work (0.006)
H19: at (-1.740, 1.143, 2.451); relaxed (-1.782, 1.131, 2.429); force (-0.122, -0.010, 0.096); work (0.002)
H20: at (-2.272, 2.162, 1.054); relaxed (-2.255, 2.168, 1.064); force (0.390, -0.491, 0.353); work (0.004)

Sum of the work: 0.220 eV. Energy above the relaxed shape: 0.221 eV